Geometry (computed, isolated molecules, Å, at the energy minimum):

16
C4H8O3S
C 0.97 -0.38 2.70
S -1.43 1.87 -2.37
O 1.92 -0.78 3.34
H -0.98 -1.72 -0.45
H 0.18 1.66 -0.67
H 0.54 -1.95 1.32
O -0.50 -0.21 0.87
H 0.91 1.30 -2.26
C 0.67 -0.86 1.30
H 0.26 0.35 3.11
H -1.90 -0.18 -0.56
H -1.26 1.30 -3.57
C -0.92 -0.63 -0.40
C 0.05 1.13 -1.62
O -0.03 -0.26 -1.41
H 1.53 -0.63 0.66
SMILES: O=CCOCOCS